Relaxed molecules: computed positions (Å); atoms in the order of the SMILES, hydrogens last

# COC/C=C\[C@H]1C[C@H]1C(=O)OC

atom,x (Å),y (Å),z (Å)
C1,2.538,-2.709,1.562
O2,1.453,-2.670,2.462
C3,0.611,-1.552,2.233
C4,-0.162,-1.678,0.956
C5,-0.125,-0.856,-0.099
C6,0.704,0.357,-0.223
C7,1.163,0.814,-1.574
C8,0.138,1.637,-0.850
C9,-1.249,1.626,-1.362
O10,-1.715,0.811,-2.121
O11,-1.951,2.657,-0.864
C12,-3.310,2.717,-1.307
H13,3.153,-1.807,1.653
H14,3.137,-3.576,1.824
H15,2.203,-2.800,0.526
H16,1.203,-0.631,2.260
H17,-0.075,-1.533,3.079
H18,-0.801,-2.551,0.899
H19,-0.753,-1.081,-0.952
H20,1.380,0.561,0.593
H21,2.156,1.224,-1.667
H22,0.792,0.259,-2.423
H23,0.443,2.559,-0.383
H24,-3.843,1.816,-1.012
H25,-3.735,3.589,-0.826
H26,-3.350,2.815,-2.389

Double bonds: C4=C5, C9=O10

Angles: C1–O2–C3 112°, O2–C3–C4 112°, C3–C4–C5 127°, C4–C5–C6 126°, C5–C6–C7 120°, C5–C6–C8 121°, C7–C6–C8 59°, C6–C7–C8 62°, C6–C8–C7 59°, C6–C8–C9 119°, C7–C8–C9 118°, C8–C9–O10 126°, C8–C9–O11 111°, O10–C9–O11 123°, C9–O11–C12 114°

# C#CCCOC(=O)OCOC

atom,x (Å),y (Å),z (Å)
C1,2.211,3.436,-3.336
C2,1.962,2.904,-2.286
C3,1.643,2.225,-1.033
C4,0.954,0.900,-1.300
O5,0.700,0.318,-0.014
C6,0.073,-0.856,-0.062
O7,-0.288,-1.418,-1.059
O8,-0.060,-1.296,1.196
C9,-0.851,-2.484,1.335
O10,-2.194,-2.196,1.400
C11,-2.558,-1.519,2.593
H12,2.435,3.916,-4.257
H13,0.994,2.854,-0.424
H14,2.554,2.049,-0.463
H15,1.585,0.232,-1.883
H16,0.015,1.038,-1.831
H17,-0.693,-3.126,0.476
H18,-0.486,-2.931,2.261
H19,-3.636,-1.404,2.570
H20,-2.086,-0.538,2.648
H21,-2.272,-2.105,3.470

Double bond: C6=O7
Triple bond: C1#C2

Angles: C1–C2–C3 178°, C2–C3–C4 111°, C3–C4–O5 106°, C4–O5–C6 114°, O5–C6–O7 126°, O5–C6–O8 108°, O7–C6–O8 127°, C6–O8–C9 115°, O8–C9–O10 112°, C9–O10–C11 113°